Conformers, computed (isolated molecules, atoms numbered as in the SMILES, hydrogens last, ±0.1 kcal/mol)

CC[C@@H]1O[C@@H]1[C@H]1CO1

conformer: shape, ΔE (kcal/mol)
1: C1-C2-C3-O4 155°; O4-C5-C6-C7 116°, 0.00
2: C1-C2-C3-O4 -75°; O4-C5-C6-C7 114°, 0.15
3: C1-C2-C3-O4 -73°; O4-C5-C6-C7 4°, 0.53
4: C1-C2-C3-O4 165°; O4-C5-C6-C7 3°, 0.69

CC[C@@H]1O[C@H]1[C@@H]1CO1

1: C1-C2-C3-O4 -75°; O4-C5-C6-C7 -113°, 0.00
2: C1-C2-C3-O4 163°; O4-C5-C6-C7 -112°, 0.14

CP(C)[C@@H](Sc1ccccc1O)[C@H]1C[C@@H]2CCN[C@H]21

1: C1-P2-C4-S5 49°; P2-C4-S5-C6 -92°; C4-S5-C6-C7 123°; C10-C11-O12-H31 159°; P2-C4-C13-C14 67°; hydrogen bond O12-H···N18 1.76 Å, 0.00
2: C1-P2-C4-S5 70°; P2-C4-S5-C6 -97°; C4-S5-C6-C7 122°; C10-C11-O12-H31 158°; P2-C4-C13-C14 83°; hydrogen bond O12-H···N18 1.75 Å, 1.77
3: C1-P2-C4-S5 -72°; P2-C4-S5-C6 -85°; C4-S5-C6-C7 109°; C10-C11-O12-H31 170°; P2-C4-C13-C14 83°; hydrogen bond O12-H···N18 1.81 Å, 2.57
4: C1-P2-C4-S5 154°; P2-C4-S5-C6 65°; C4-S5-C6-C7 -91°; C10-C11-O12-H31 -177°; P2-C4-C13-C14 84°; hydrogen bond O12-H···N18 2.07 Å, 6.66

C=C[C@@H](C[C@H](C=C)c1cccs1)C(=C)C

1: C1-C2-C3-C4 -4°; C2-C3-C4-C5 -177°; C3-C4-C5-C6 -176°; C4-C5-C6-C7 115°; C4-C5-C8-C9 -122°, 0.00
2: C1-C2-C3-C4 118°; C2-C3-C4-C5 -175°; C3-C4-C5-C6 179°; C4-C5-C6-C7 -2°; C4-C5-C8-C9 73°, 0.75
3: C1-C2-C3-C4 121°; C2-C3-C4-C5 -66°; C3-C4-C5-C6 -64°; C4-C5-C6-C7 119°; C4-C5-C8-C9 -118°, 0.77
4: C1-C2-C3-C4 119°; C2-C3-C4-C5 -177°; C3-C4-C5-C6 -174°; C4-C5-C6-C7 117°; C4-C5-C8-C9 53°, 0.92
5: C1-C2-C3-C4 123°; C2-C3-C4-C5 -65°; C3-C4-C5-C6 -63°; C4-C5-C6-C7 120°; C4-C5-C8-C9 52°, 1.68

C=C[C@H](C[C@H](C=C)C(=C)C)c1cccs1

1: C1-C2-C3-C4 3°; C2-C3-C4-C5 177°; C3-C4-C5-C6 -64°; C4-C5-C6-C7 122°; C4-C5-C8-C9 17°, 0.00
2: C1-C2-C3-C4 2°; C2-C3-C4-C5 175°; C3-C4-C5-C6 -72°; C4-C5-C6-C7 -10°; C4-C5-C8-C9 97°, 1.02
3: C1-C2-C3-C4 -115°; C2-C3-C4-C5 66°; C3-C4-C5-C6 -174°; C4-C5-C6-C7 -140°; C4-C5-C8-C9 -129°, 1.10
4: C1-C2-C3-C4 -115°; C2-C3-C4-C5 62°; C3-C4-C5-C6 -175°; C4-C5-C6-C7 121°; C4-C5-C8-C9 27°, 1.27
5: C1-C2-C3-C4 -115°; C2-C3-C4-C5 178°; C3-C4-C5-C6 -67°; C4-C5-C6-C7 -19°; C4-C5-C8-C9 15°, 2.34

N#CCc1ncccc1CN

1: C2-C3-C4-N5 111°; C8-C9-C10-N11 114°; C9-C10-N11-H19 175°, 0.00
2: C2-C3-C4-N5 -122°; C8-C9-C10-N11 69°; C9-C10-N11-H19 -173°, 0.72
3: C2-C3-C4-N5 -120°; C8-C9-C10-N11 -19°; C9-C10-N11-H19 169°, 0.99
4: C2-C3-C4-N5 -117°; C8-C9-C10-N11 82°; C9-C10-N11-H19 67°, 1.02
5: C2-C3-C4-N5 108°; C8-C9-C10-N11 91°; C9-C10-N11-H19 61°, 2.48